**Deprotonation enthalpies, calculated (isolated molecules, 298.15 K, ±2 kJ/mol)**

CCCC(=O)NCOC(C)=O

| ion formed | atom | deprotonation enthalpy (kJ/mol) |
| --- | --- | --- |
| CCCC(=O)[N-]COC(C)=O | N | 1481.2 |
| [CH2-]C(=O)OCNC(=O)CCC | C | 1511.7 |
| CC[CH-]C(=O)NCOC(C)=O | C | 1542.6 |

NCCNC(=O)C(N)C=O

| ion formed | atom | deprotonation enthalpy (kJ/mol) |
| --- | --- | --- |
| NCCNC(=O)[C-](N)C=O | C | 1426.5 |
| NCC[N-]C(=O)C(N)C=O | N | 1447.6 |
| [NH-]C(C=O)C(=O)NCCN | N | 1531.4 |
| [NH-]CCNC(=O)C(N)C=O | N | 1587.9 |

CC1=CC1C(=O)O

| ion formed | atom | deprotonation enthalpy (kJ/mol) |
| --- | --- | --- |
| CC1=CC1C(=O)[O-] | O | 1459.8 |
| CC1=C[C-]1C(=O)O | C | 1648.3 |

C#CCC(C)(C)N(C)C

| ion formed | atom | deprotonation enthalpy (kJ/mol) |
| --- | --- | --- |
| [C-]#CCC(C)(C)N(C)C | C | 1580.9 |

CC(=O)ON1CC(C(F)(F)F)CC1=O

| ion formed | atom | deprotonation enthalpy (kJ/mol) |
| --- | --- | --- |
| CC(=O)ON1CC(C(F)(F)F)[CH-]C1=O | C | 1459.7 |
| [CH2-]C(=O)ON1CC(C(F)(F)F)CC1=O | C | 1490.6 |